# Computed geometry and vibrations (isolated molecules, Å, at the energy minimum)

## C[S@@](=O)c1ccc(CCl)s1, C6H7ClOS2

Frequencies (harmonic, cm-1): 33, 48, 61, 138, 143, 222, 238, 284, 310, 344, 393, 450, 542, 570, 637, 676, 695, 737, 757, 834, 909, 921, 948, 974, 1008, 1080, 1124, 1148, 1217, 1252, 1294, 1331, 1360, 1450, 1468, 1483, 1493, 1582, 3042, 3098, 3150, 3161, 3162, 3211, 3233
Zero-point energy: 3.236 eV
Entropy at 298.15 K (vibrations below 60 cm^-1 counted as 60): 440.3 J/(mol K)
Rotational constants (GHz): 2.239, 0.409, 0.378

17
C[S@@](=O)c1ccc(CCl)s1
C 1.8813 -1.0422 -2.2169
S 0.9407 -2.1568 -1.1647
O 1.9087 -2.8078 -0.2580
C 0.1517 -0.8937 -0.1927
C 0.3669 -0.7352 1.1457
C -0.4420 0.2994 1.6899
C -1.2575 0.8866 0.7635
C -2.2125 1.9999 0.9826
Cl -1.5818 3.5624 0.3568
S -1.0458 0.1805 -0.7956
H 1.1920 -0.4230 -2.7890
H 2.5219 -0.4340 -1.5824
H 2.4721 -1.6673 -2.8823
H 1.0723 -1.3447 1.6890
H -0.4236 0.6015 2.7265
H -2.3826 2.1366 2.0458
H -3.1616 1.8378 0.4818

## C[S@@](=O)c1ccc(N)s1, C5H7NOS2

Frequencies (harmonic, cm-1): 32, 84, 135, 181, 209, 231, 280, 346, 363, 390, 460, 526, 568, 597, 666, 696, 700, 746, 790, 887, 952, 965, 1006, 1086, 1100, 1118, 1249, 1291, 1332, 1393, 1452, 1468, 1510, 1589, 1661, 3044, 3152, 3158, 3209, 3223, 3556, 3657
Zero-point energy: 3.165 eV
Entropy at 298.15 K (vibrations below 60 cm^-1 counted as 60): 408.8 J/(mol K)
Rotational constants (GHz): 2.890, 0.740, 0.680

16
C[S@@](=O)c1ccc(N)s1
C 0.7440 2.4481 -1.4108
S 1.6994 1.6448 -0.1155
O 1.5901 2.5303 1.0653
C 0.6579 0.2495 0.1142
C 1.0365 -1.0497 -0.0671
C 0.0087 -1.9786 0.2445
C -1.1335 -1.3585 0.6772
N -2.3496 -1.9392 1.0163
S -0.9705 0.3610 0.6929
H 1.2808 3.3560 -1.6752
H -0.2396 2.6947 -1.0156
H 0.6669 1.7819 -2.2674
H 2.0256 -1.3239 -0.4028
H 0.1112 -3.0504 0.1708
H -2.2680 -2.9179 1.2409
H -2.8598 -1.4481 1.7325